Torsional energies, computed (gas phase, the rest relaxed at each angle, atoms numbered as in the SMILES, hydrogens last, ±0.4 kJ/mol):

N[C@@H](Cl)c1ccccc1

N1-C2-C4-C5 angle (degrees): relative energy (kJ/mol)
-165: 0
-150: 0
-135: 1
-120: 2
-105: 2
-90: 2
-75: 1
-60: 1
-45: 2
-30: 3
-15: 2
0: 1
15: 0
30: 0
45: 1
60: 2
75: 2
90: 1
105: 1
120: 1
135: 2
150: 3
165: 2
180: 0

O[C@@H]1C=CC2=CC=C[C@@H]21

H10-O1-C2-C3 angle (degrees): relative energy (kJ/mol)
-165: 8
-150: 10
-135: 12
-120: 13
-105: 13
-90: 11
-75: 10
-60: 9
-45: 8
-30: 8
-15: 8
0: 7
15: 5
30: 2
45: 0
60: 0
75: 1
90: 3
105: 4
120: 5
135: 5
150: 5
165: 5
180: 6